# Bond strengths, calculated (gas phase, 298.15 K, ±0.4 kcal/mol)

## CSCC=CN

bond	radicals formed	bond dissociation enthalpy (kcal/mol)
C-H	CSC[C]=CN + [H] (hydrogen atom)	110.8
C-H	CSCC=[C]N + [H] (hydrogen atom)	107.5
C-N	[CH]=CCSC + [NH2] (amino radical)	102.8
C-C	[CH2]SC + [CH]=CN	95.9
C-H	[CH2]SCC=CN + [H] (hydrogen atom)	94.1
N-H	CSCC=C[NH] + [H] (hydrogen atom)	87.9
C-H	CS[CH]C=CN + [H] (hydrogen atom)	82.4
C-S	[CH3] (methyl radical) + NC=CC[S]	72.9
C-S	C[S] + [CH2]C=CN	57.1

## CSCC=CO

bond	radicals formed	bond dissociation enthalpy (kcal/mol)
C-O	[CH]=CCSC + [OH] (hydroxyl radical)	111.1
C-H	CSC[C]=CO + [H] (hydrogen atom)	110.4
C-H	CSCC=[C]O + [H] (hydrogen atom)	110.2
C-C	[CH2]SC + [CH]=CO	96.9
C-H	[CH2]SCC=CO + [H] (hydrogen atom)	95.8
O-H	CSCC=C[O] + [H] (hydrogen atom)	83.3
C-H	CS[CH]C=CO + [H] (hydrogen atom)	81.9
C-S	[CH3] (methyl radical) + OC=CC[S]	75.2
C-S	C[S] + [CH2]C=CO	59.4

## CSCC=CP(C)C

bond	radicals formed	bond dissociation enthalpy (kcal/mol)
C-H	CSC[C]=CP(C)C + [H] (hydrogen atom)	107.2
C-H	CSCC=[C]P(C)C + [H] (hydrogen atom)	101.8
C-H	[CH2]P(C)C=CCSC + [H] (hydrogen atom)	97.8
C-H	[CH2]SCC=CP(C)C + [H] (hydrogen atom)	94.1
C-C	[CH2]SC + [CH]=CP(C)C	93.2
C-P	[CH]=CCSC + C[P]C	85.2
C-H	CS[CH]C=CP(C)C + [H] (hydrogen atom)	81.3
C-S	[CH3] (methyl radical) + CP(C)C=CC[S]	75.0
C-P	C[P]C=CCSC + [CH3] (methyl radical)	70.0
C-S	C[S] + [CH2]C=CP(C)C	59.2

## CSCC=C[N+](=O)[O-]

bond	radicals formed	bond dissociation enthalpy (kcal/mol)
C-H	CSCC=[C][N+](=O)[O-] + [H] (hydrogen atom)	117.1
C-H	CSC[C]=C[N+](=O)[O-] + [H] (hydrogen atom)	110.0
C-C	[CH2]SC + [CH]=C[N+](=O)[O-]	97.1
C-H	[CH2]SCC=C[N+](=O)[O-] + [H] (hydrogen atom)	94.7
C-H	CS[CH]C=C[N+](=O)[O-] + [H] (hydrogen atom)	79.2
C-S	[CH3] (methyl radical) + O=[N+]([O-])C=CC[S]	75.5
C-N	[CH]=CCSC + O=[N+][O-]	71.7
C-S	C[S] + [CH2]C=C[N+](=O)[O-]	57.6